# Reaction thermochemistry, calculated (gas phase, 298.15 K, ±0.02 to 0.05 eV)

reaction: type | reaction enthalpy (eV) | Gibbs energy of reaction (eV)
- Nc1cnon1 + nitric acid, O[N+](=O)[O-] = Nc1nonc1[N+](=O)[O-] + water, O: nitration of the aromatic ring with nitric acid | -0.937 | -0.877
- Nc1cnon1 + chlorine, ClCl = Nc1nonc1Cl + hydrogen chloride, Cl: chlorination of the aromatic ring | -1.113 | -1.094
- Nc1cnsc1 + chlorine, ClCl = Nc1cnsc1Cl + hydrogen chloride, Cl: chlorination of the aromatic ring | -1.150 | -1.129
- Nc1cnsc1 + chlorine, ClCl = Nc1csnc1Cl + hydrogen chloride, Cl: chlorination of the aromatic ring | -1.325 | -1.298
- Nc1cnsc1 + nitric acid, O[N+](=O)[O-] = Nc1cnsc1[N+](=O)[O-] + water, O: nitration of the aromatic ring with nitric acid | -1.266 | -1.191
- Nc1cnsc1 + nitric acid, O[N+](=O)[O-] = Nc1csnc1[N+](=O)[O-] + water, O: nitration of the aromatic ring with nitric acid | -1.233 | -1.159
- Nc1cnsc1B(O)O + nitric acid, O[N+](=O)[O-] = Nc1c([N+](=O)[O-])nsc1B(O)O + water, O: nitration of the aromatic ring with nitric acid | -1.275 | -1.209
- Nc1cnsc1B(O)O + chlorine, ClCl = Nc1c(Cl)nsc1B(O)O + hydrogen chloride, Cl: chlorination of the aromatic ring | -1.338 | -1.315
- Nc1cnsc1NC(=O)C#Cc1nccc(C(N)C=NO)n1 + water, O = NC(C=NO)c1ccnc(C#CC(=O)O)n1 + Nc1cnsc1N: hydrolysis of the C(=O)-N bond | 0.334 | 0.204
- Nc1cnsc1NC(=O)C#Cc1nccc(C(N)C=NO)n1 + chlorine, ClCl = Nc1cnsc1NC(=O)C#Cc1nccc(C(N)(Cl)C=NO)n1 + hydrogen chloride, Cl: chlorination of a saturated carbon | -1.318 | -1.275
- Nc1cnsc1NC(=O)C#Cc1nccc(C(N)C=NO)n1 + chlorine, ClCl = Nc1c(Cl)nsc1NC(=O)C#Cc1nccc(C(N)C=NO)n1 + hydrogen chloride, Cl: chlorination of the aromatic ring | -1.338 | -1.313
- Nc1cnsc1NC(=O)C#Cc1nccc(C(N)C=NO)n1 + nitric acid, O[N+](=O)[O-] = Nc1c([N+](=O)[O-])nsc1NC(=O)C#Cc1nccc(C(N)C=NO)n1 + water, O: nitration of the aromatic ring with nitric acid | -1.193 | -1.083
- Nc1cnsn1 + nitric acid, O[N+](=O)[O-] = Nc1nsnc1[N+](=O)[O-] + water, O: nitration of the aromatic ring with nitric acid | -1.164 | -1.103
- Nc1cnsn1 + chlorine, ClCl = Nc1nsnc1Cl + hydrogen chloride, Cl: chlorination of the aromatic ring | -1.262 | -1.240
- Nc1coc(CCO)n1 = C=Cc1nc(N)co1 + water, O: loss of water | 0.403 | -0.088
- Nc1coc(CCO)n1 + chlorine, ClCl = Nc1nc(CCO)oc1Cl + hydrogen chloride, Cl: chlorination of the aromatic ring | -1.122 | -1.099
- Nc1coc(CCO)n1 + methane, C = ethanol, CCO + Cc1nc(N)co1: exchange of groups with methane | 0.211 | 0.084
- Nc1coc(CCO)n1 = Nc1coc(CC=O)n1 + hydrogen, [H][H]: loss of hydrogen from the alcohol | 0.936 | 0.519